# Isomers (computed, gas phase, 298.15 K)

## C6H7NS (±0.008 eV)

{"isomer": "C=C(/C=C/S)CC#N", "relative_enthalpy_ev": 0.000}
{"isomer": "C=C(/C=C\\S)CC#N", "relative_enthalpy_ev": 0.092}

## C8H19N2OP (±0.02 eV)

{"isomer": "CO/C(CP(C)C)=N/CN(C)C", "relative_enthalpy_ev": 0.769}
{"isomer": "CN(C)CN(C)C(=O)CP(C)C", "relative_enthalpy_ev": 0.000}

## C10H18O3 (±0.02 eV)

{"isomer": "CC(C)CC(=O)OC(=O)CC(C)C", "relative_enthalpy_ev": 0.000}
{"isomer": "CC(C)(C)[C@@H](O)CC(=O)C[C@H]1CO1", "relative_enthalpy_ev": 1.874}
{"isomer": "CC(C)(C)COC(=O)[C@@H](O)C1CC1", "relative_enthalpy_ev": 1.202}
{"isomer": "COC(CC1CCC1)(OC)C(C)=O", "relative_enthalpy_ev": 2.443}
{"isomer": "COCC[C@@H](OC(C)=O)C1CCC1", "relative_enthalpy_ev": 1.695}
{"isomer": "CO[C@@](O)(CCC(C)=O)C1CCC1", "relative_enthalpy_ev": 1.648}

## C9H9NO3 (±0.01 eV)

{"isomer": "C=C/C=C(\\CC#N)C(=O)C(=O)OC", "relative_enthalpy_ev": 0.000}
{"isomer": "C=C/C=C(/CC#N)C(=O)C(=O)OC", "relative_enthalpy_ev": 0.099}

## C5H10OS (±0.014 eV)

{"isomer": "CCC/C(O)=C/S", "relative_enthalpy_ev": 0.291}
{"isomer": "CO[C@@H]1C[C@H]1SC", "relative_enthalpy_ev": 1.570}
{"isomer": "O[C@@H]1CCC[C@@H]1S", "relative_enthalpy_ev": 0.000}

## C12H16FN5O3S2 (±0.014 eV)

{"isomer": "C[C@@]1(F)SCCC[C@@H]1C(=O)CN(O)/C(=C/C=N/O)c1nnsn1", "relative_enthalpy_ev": 0.000}
{"isomer": "C[C@@]1(F)SCCC[C@@H]1C(=O)CN(O)/C(=C\\C=N\\O)c1nnsn1", "relative_enthalpy_ev": 0.025}
{"isomer": "C[C@@]1(F)SCCC[C@@H]1C(=O)CN(O)/C(=C\\C=N/O)c1nnsn1", "relative_enthalpy_ev": 0.035}
{"isomer": "C[C@@]1(F)SCCC[C@H]1C(=O)CN(O)/C(=C/C=N/O)c1nnsn1", "relative_enthalpy_ev": 0.006}

## C11H15F3N2OSi (±0.012 eV)

{"isomer": "C=Cn1c(/C=N/O[Si](C)(C)C)ccc1C(F)(F)F", "relative_enthalpy_ev": 0.004}
{"isomer": "C=Cn1c(/C=N\\O[Si](C)(C)C)ccc1C(F)(F)F", "relative_enthalpy_ev": 0.000}

## C12H13FN2 (±0.03 eV)

{"isomer": "C=C(C)[C@@](N)(C#N)Cc1ccc(F)cc1", "relative_enthalpy_ev": 0.557}
{"isomer": "C=C(C)C[C@@](N)(C#N)c1ccc(F)cc1", "relative_enthalpy_ev": 0.591}
{"isomer": "C=CCC[C@@](N)(C#N)c1ccc(F)cc1", "relative_enthalpy_ev": 0.713}
{"isomer": "CN(/C=C/CC#N)Cc1ccc(F)cc1", "relative_enthalpy_ev": 0.961}
{"isomer": "CC(C)c1cc(-c2ccc(F)cc2)n[nH]1", "relative_enthalpy_ev": 0.000}
{"isomer": "CN(/C=C/CF)Cc1ccc(C#N)cc1", "relative_enthalpy_ev": 0.981}